## Computed enthalpies of homolysis (gas phase, 298.15 K, ±2 kJ/mol)

### C=CC(CC(C=C)[N+](=O)[O-])C(C)C

bond: radicals formed; enthalpy of homolysis (kJ/mol)
- C-H: [CH]=CC(CC(C=C)C(C)C)[N+](=O)[O-] + hydrogen atom, [H]; 467
- C-H: [CH]=CC(CC(C=C)[N+](=O)[O-])C(C)C + hydrogen atom, [H]; 466
- C-H: C=[C]C(CC(C=C)C(C)C)[N+](=O)[O-] + hydrogen atom, [H]; 463
- C-H: C=[C]C(CC(C=C)[N+](=O)[O-])C(C)C + hydrogen atom, [H]; 449
- C-H: [CH2]C(C)C(C=C)CC(C=C)[N+](=O)[O-] + hydrogen atom, [H]; 426
- C-H: C=CC([CH]C(C=C)[N+](=O)[O-])C(C)C + hydrogen atom, [H]; 420
- C-C: vinyl radical, [CH]=C + C=CC(C[CH]C(C)C)[N+](=O)[O-]; 416
- C-C: C=CC(C[CH][N+](=O)[O-])C(C)C + vinyl radical, [CH]=C; 408
- C-H: C=CC(CC(C=C)[N+](=O)[O-])[C](C)C + hydrogen atom, [H]; 405
- C-C: C=CC([CH]C)CC(C=C)[N+](=O)[O-] + methyl radical, [CH3]; 367
- C-H: C=C[C](CC(C=C)[N+](=O)[O-])C(C)C + hydrogen atom, [H]; 360
- C-H: C=C[C](CC(C=C)C(C)C)[N+](=O)[O-] + hydrogen atom, [H]; 350
- C-C: C=C[CH]C(C)C + [CH2]C(C=C)[N+](=O)[O-]; 321
- C-C: [CH2]C(C=C)C(C)C + C=C[CH][N+](=O)[O-]; 318
- C-C: C=C[CH]CC(C=C)[N+](=O)[O-] + isopropyl radical, C[CH]C; 307
- C-N: C=C[CH]CC(C=C)C(C)C + O=[N+][O-]; 204

### OCc1cnn[nH]1

- C-H: OCc1[c]nn[nH]1 + hydrogen atom, [H]; 501
- C-C: [CH2]O + [c]1cnn[nH]1; 454
- N-H: OCC1=CN=N[N]1 + hydrogen atom, [H]; 444
- O-H: [O]Cc1cnn[nH]1 + hydrogen atom, [H]; 443
- C-H: O[CH]c1cnn[nH]1 + hydrogen atom, [H]; 354
- C-O: hydroxyl radical, [OH] + [CH2]c1cnn[nH]1; 342